Reaction enthalpies from bond strengths (calculated, isolated molecules, 298.15 K, bond dissociation enthalpies in kcal/mol, from a machine-learned potential, ±0.5 kcal/mol):

O=c1ccn(Cl)cc1 + ammonia, N -> NCl + O=c1cc[nH]cc1; broken Cl-N in O=c1ccn(Cl)cc1 42.8, N-H in ammonia, N 107.2; formed Cl-N in NCl 61.3, N-H in O=c1cc[nH]cc1 91.1; ΔH 150.0 - 152.4 = -2.4 kcal/mol

3-fluoromethylpyridine, FCc1cccnc1 + hydrogen chloride, Cl -> 3-chloropyridine, Clc1cccnc1 + fluoromethane, CF; broken C-C in 3-fluoromethylpyridine, FCc1cccnc1 103.3, Cl-H in hydrogen chloride, Cl 103.0; formed C-Cl in 3-chloropyridine, Clc1cccnc1 96.4, C-H in fluoromethane, CF 101.0; ΔH 206.3 - 197.4 = 8.9 kcal/mol

CN(C)COCC=O + hydrogen sulfide, S -> CN(C)COCS + formaldehyde, C=O; broken C-C in CN(C)COCC=O 78.8, S-H in hydrogen sulfide, S 90.9; formed C-S in CN(C)COCS 72.0, C-H in formaldehyde, C=O 88.1; ΔH 169.7 - 160.1 = 9.6 kcal/mol

OCC(O)(O)B(O)O + ammonia, N -> NCC(O)(O)B(O)O + water, O; broken C-O in OCC(O)(O)B(O)O 97.4, N-H in ammonia, N 107.2; formed C-N in NCC(O)(O)B(O)O 89.8, O-H in water, O 118.6; ΔH 204.6 - 208.4 = -3.8 kcal/mol

O=[N+]([O-])CCBr + water, O -> OCBr + nitromethane, C[N+](=O)[O-]; broken C-C in O=[N+]([O-])CCBr 88.3, O-H in water, O 118.6; formed C-O in OCBr 95.0, C-H in nitromethane, C[N+](=O)[O-] 101.0; ΔH 206.9 - 196.0 = 10.9 kcal/mol

C=C(C)C(C)=C=O + hydrogen bromide, Br -> C=C(C)C(=C=O)CBr + hydrogen, [H][H]; broken C-H in C=C(C)C(C)=C=O 92.9, Br-H in hydrogen bromide, Br 87.2; formed C-Br in C=C(C)C(=C=O)CBr 61.4, H-H in hydrogen, [H][H] 104.1; ΔH 180.1 - 165.5 = 14.6 kcal/mol

C#CCC(=O)N(C)CC#N + hydrogen sulfide, S -> C#CCC(=O)S + CNCC#N; broken C-N in C#CCC(=O)N(C)CC#N 91.9, S-H in hydrogen sulfide, S 90.9; formed C-S in C#CCC(=O)S 74.9, N-H in CNCC#N 96.9; ΔH 182.8 - 171.8 = 11.0 kcal/mol